# Deprotonation enthalpies of C=CS(=O)(=O)CCC(=O)O, computed (gas phase, 298.15 K, machine-learned potential, ±0.5 kcal/mol)

ion formed: atom, deprotonation enthalpy (kcal/mol)
C=CS(=O)(=O)CCC(=O)[O-]: O, 331.1
C=CS(=O)(=O)[CH-]CC(=O)O: C, 347.9
C=CS(=O)(=O)C[CH-]C(=O)O: C, 348.4